# Effects of one substituent (calculated, gas phase, 298.15 K, machine-learned potential, ±3 kJ/mol)

## Deprotonation enthalpy

| substituent | molecule | product | deprotonation enthalpy (kJ/mol) |
| --- | --- | --- | --- |
| nitro | CN(CN)C(=O)C[N+](=O)[O-] | CN(CN)C(=O)[CH-][N+](=O)[O-] | 1408 |
| acetyl | CC(=O)CC(=O)N(C)CN | CC(=O)[CH-]C(=O)N(C)CN | 1450 |
| vinyl | C=CCC(=O)N(C)CN | C=C[CH-]C(=O)N(C)CN | 1499 |
| bromo | CN(CN)C(=O)CBr | CN(CN)C(=O)[CH-]Br | 1518 |
| chloro | CN(CN)C(=O)CCl | CN(CN)C(=O)[CH-]Cl | 1518 |
| hydroxymethyl | CN(CN)C(=O)CCO | CN(CN)C(=O)[CH-]CO | 1526 |
| tert-butyl | CN(CN)C(=O)CC(C)(C)C | CN(CN)C(=O)[CH-]C(C)(C)C | 1539 |
| methoxy | COCC(=O)N(C)CN | CO[CH-]C(=O)N(C)CN | 1553 |

| substituent | molecule | product | deprotonation enthalpy (kJ/mol) |
| --- | --- | --- | --- |
| acetyl | CC(=O)CCC(=O)C(=O)CC(C)=O | CC(=O)[CH-]C(=O)C(=O)CCC(C)=O | 1374 |
| 4-pyridyl | CC(=O)CCC(=O)C(=O)Cc1ccncc1 | CC(=O)CCC(=O)C(=O)[CH-]c1ccncc1 | 1380 |
| hydroxymethyl | CC(=O)CCC(=O)C(=O)CCO | CC(=O)CCC(=O)C(=O)[CH-]CO | 1435 |
| fluoro | CC(=O)CCC(=O)C(=O)CF | CC(=O)CCC(=O)C(=O)[CH-]F | 1445 |
| trimethylsilyl | CC(=O)CCC(=O)C(=O)C[Si](C)(C)C | CC(=O)CCC(=O)C(=O)[CH-][Si](C)(C)C | 1445 |
| methyl | CCC(=O)C(=O)CCC(C)=O | C[CH-]C(=O)C(=O)CCC(C)=O | 1466 |
| H | CC(=O)CCC(=O)C(C)=O | [CH2-]C(=O)C(=O)CCC(C)=O | 1478 |

## Loss of hydrogen from the alcohol

| substituent | molecule | product | reaction enthalpy (kJ/mol) |
| --- | --- | --- | --- |
| propynyl | CC#CCC(=O)C(O)[N+](=O)[O-] | CC#CCC(=O)C(=O)[N+](=O)[O-] + [H][H] | 115 |
| formyl | O=CCC(=O)C(O)[N+](=O)[O-] | O=CCC(=O)C(=O)[N+](=O)[O-] + [H][H] | 118 |
| H | CC(=O)C(O)[N+](=O)[O-] | CC(=O)C(=O)[N+](=O)[O-] + [H][H] | 118 |
| cyclopropyl | O=C(CC1CC1)C(O)[N+](=O)[O-] | O=C(CC1CC1)C(=O)[N+](=O)[O-] + [H][H] | 118 |
| phenyl | O=C(Cc1ccccc1)C(O)[N+](=O)[O-] | O=C(Cc1ccccc1)C(=O)[N+](=O)[O-] + [H][H] | 121 |
| cyano | N#CCC(=O)C(O)[N+](=O)[O-] | N#CCC(=O)C(=O)[N+](=O)[O-] + [H][H] | 124 |